# Heats of reaction, calculated (isolated molecules, 298.15 K, ±0.6 kcal/mol)

reaction: ΔH (kcal/mol); ΔG (kcal/mol)
- NC(=O)CCCCBr + C -> CBr + CCCCC(N)=O: 5.0; 3.3
- NC(=O)CCCCBr + O -> N + O=C(O)CCCCBr: 0.6; 1.0
- NC(=O)CCCCBr -> C=CCCC(N)=O + Br: 17.5; 6.2
- NC(=O)CCCCBr + ClCl -> NC(=O)CC(Cl)CCBr + Cl: -30.6; -29.2
- NC(=O)CCCCC=O + [H][H] -> NC(=O)CCCCCO: -15.4; -6.9
- NC(=O)CCCCC=O + CN -> CN=CCCCCC(N)=O + O: -3.9; -2.9
- NC(=O)CCCCC=O + NO -> NC(=O)CCCCC=NO + O: -11.2; -11.5
- NC(=O)CCCCC=O + ClCl -> NC(=O)CCCC(Cl)C=O + Cl: -27.2; -28.2
- NC(=O)CCCCS + ClCl -> NC(=O)CCCC(S)Cl + Cl: -28.6; -28.8
- NC(=O)CCCCS + C -> CCC(N)=O + CCCS: 3.6; -0.3
- NC(=O)CCCCS + ClCl -> NC(=O)CCC(Cl)CS + Cl: -31.2; -31.1
- NC(=O)CCCCS + O -> N + O=C(O)CCCCS: 1.0; 0.5
- NCCCCCBr + Cl -> NCCCCCCl + Br: 2.1; 2.4
- NCCCCCBr + C -> CBr + CCCCCN: 4.4; 3.1
- NCCCCCBr + ClCl -> NCCCCC(Cl)Br + Cl: -27.0; -25.8
- NCCCCCBr + ClCl -> NCCC(Cl)CCBr + Cl: -32.1; -31.2
- NCCCCCC1CC1 + C -> CCCCC1CC1 + CCN: 2.6; 0.6
- NCCCCCC1CC1 + C -> CC1CC1 + CCCCCN: 3.0; 1.0
- NCCCCCC1CC1 + [H][H] -> CCCCCCCCN: -35.4; -27.8
- NCCCCCC1CC1 + ClCl -> NC(Cl)CCCCC1CC1 + Cl: -36.3; -35.0
- NCCCCCC=O + CN -> CN=CCCCCCN + O: -4.3; -2.8
- NCCCCCC=O + C#N -> N#CC(O)CCCCCN: -15.2; -2.0
- NCCCCCC=O + ClCl -> NCC(Cl)CCCC=O + Cl: -32.5; -31.3
- NCCCCCC=O + C -> CCCCCC=O + CN: 4.3; 2.1
- NCCCCCCN + C -> CCCCN + CCCN: 2.6; 0.4
- NCCCCCCN + ClCl -> NCCCCC(Cl)CN + Cl: -33.0; -32.4
- NCCCCCCN + ClCl -> NCCCC(Cl)CCN + Cl: -33.3; -32.1
- NCCCCCCN + C -> CCCCCN + CCN: 2.6; 0.3
- NCCCCC[N+](=O)[O-] + C -> CCCN + CCC[N+](=O)[O-]: 2.7; 0.4
- NCCCCC[N+](=O)[O-] + ClCl -> NCCCC(Cl)C[N+](=O)[O-] + Cl: -29.4; -28.7
- NCCCCC[N+](=O)[O-] + 3 [H][H] -> NCCCCCN + 2 O: -101.6; -98.3
- NCCCCC[N+](=O)[O-] + C -> CCCCC[N+](=O)[O-] + CN: 4.3; 2.1